Electron affinities of radicals, calculated (isolated molecules, 298.15 K, ±0.4 kcal/mol)

radical,anion,electron affinity (kcal/mol)
CCC1C[C](F)C(=O)O1,CCC1C[C-](F)C(=O)O1,39.4
[CH2]S(=O)C=CO,[CH2-]S(=O)C=CO,51.2
CS(=O)C=C[O],CS(=O)C=C[O-],62.7